Relaxed molecules: calculated positions (Å); atoms in the order of the SMILES, hydrogens last

CS(=O)(=O)/C=C/[C@H](C=O)c1ccc(N)cc1

Bonds of each atom but hydrogen, with their lengths:
C1: S2 1.767, H17 1.086, H18 1.089, H19 1.087
S2: C1 1.767, O3 1.435, O4 1.433, C5 1.755
O3: S2 1.435
O4: S2 1.433
C5: S2 1.755, C6 1.329, H20 1.082
C6: C5 1.329, C7 1.501, H21 1.083
C7: C6 1.501, C8 1.519, C10 1.508, H22 1.097
C8: C7 1.519, O9 1.205, H23 1.103
O9: C8 1.205
C10: C7 1.508, C11 1.393, C16 1.396
C11: C10 1.393, C12 1.388, H24 1.083
C12: C11 1.388, C13 1.396, H25 1.083
C13: C12 1.396, N14 1.391, C15 1.398
N14: C13 1.391, H26 1.006, H27 1.006
C15: C13 1.398, C16 1.386, H28 1.083
C16: C10 1.396, C15 1.386, H29 1.082

Angles: C1–S2–O3 108°, C1–S2–O4 108°, C1–S2–C5 103°, O3–S2–O4 120°, O3–S2–C5 107°, O4–S2–C5 109°, S2–C5–C6 120°, C5–C6–C7 124°, C6–C7–C8 111°, C6–C7–C10 115°, C8–C7–C10 109°, C7–C8–O9 124°, C7–C10–C11 121°, C7–C10–C16 121°, C11–C10–C16 118°, C10–C11–C12 121°, C11–C12–C13 121°, C12–C13–N14 121°, C12–C13–C15 119°, N14–C13–C15 121°, C13–C15–C16 121°, C10–C16–C15 121°

| atom | x (Å) | y (Å) | z (Å) |
| --- | --- | --- | --- |
| C1 | -2.274 | -2.385 | -2.397 |
| S2 | -0.915 | -1.479 | -3.071 |
| O3 | -1.451 | -0.405 | -3.857 |
| O4 | -0.004 | -2.420 | -3.652 |
| C5 | -0.170 | -0.771 | -1.649 |
| C6 | 0.996 | -1.233 | -1.208 |
| C7 | 1.751 | -0.661 | -0.043 |
| C8 | 2.154 | -1.756 | 0.929 |
| O9 | 1.761 | -2.894 | 0.872 |
| C10 | 1.033 | 0.425 | 0.719 |
| C11 | 1.399 | 1.763 | 0.590 |
| C12 | 0.717 | 2.762 | 1.271 |
| C13 | -0.356 | 2.445 | 2.106 |
| N14 | -1.004 | 3.437 | 2.834 |
| C15 | -0.721 | 1.103 | 2.246 |
| C16 | -0.036 | 0.112 | 1.561 |
| H17 | -1.889 | -3.173 | -1.757 |
| H18 | -2.808 | -2.803 | -3.249 |
| H19 | -2.918 | -1.703 | -1.848 |
| H20 | -0.705 | 0.060 | -1.208 |
| H21 | 1.450 | -2.070 | -1.724 |
| H22 | 2.691 | -0.243 | -0.423 |
| H23 | 2.830 | -1.424 | 1.735 |
| H24 | 2.224 | 2.031 | -0.058 |
| H25 | 1.019 | 3.796 | 1.156 |
| H26 | -0.952 | 4.358 | 2.433 |
| H27 | -1.940 | 3.207 | 3.121 |
| H28 | -1.544 | 0.839 | 2.899 |
| H29 | -0.341 | -0.920 | 1.678 |

C=C(C)[C@H]1C[C@@H]1P(C)C

Bonds of each atom but hydrogen, with their lengths:
C1: C2 1.335, H10 1.081, H11 1.081
C2: C1 1.335, C3 1.500, C4 1.485
C3: C2 1.500, H12 1.091, H13 1.091, H14 1.088
C4: C2 1.485, C5 1.493, C6 1.518, H15 1.085
C5: C4 1.493, C6 1.512, H16 1.078, H17 1.081
C6: C4 1.518, C5 1.512, P7 1.811, H18 1.086
P7: C6 1.811, C8 1.837, C9 1.838
C8: P7 1.837, H19 1.090, H20 1.091, H21 1.090
C9: P7 1.838, H22 1.090, H23 1.090, H24 1.090

Angles: C1–C2–C3 122°, C1–C2–C4 123°, C3–C2–C4 115°, C2–C4–C5 123°, C2–C4–C6 119°, C5–C4–C6 60°, C4–C5–C6 61°, C4–C6–C5 59°, C4–C6–P7 118°, C5–C6–P7 119°, C6–P7–C8 99°, C6–P7–C9 100°, C8–P7–C9 99°

| atom | x (Å) | y (Å) | z (Å) |
| --- | --- | --- | --- |
| C1 | -1.458 | 0.549 | 2.762 |
| C2 | -0.905 | -0.306 | 1.899 |
| C3 | 0.054 | -1.374 | 2.335 |
| C4 | -1.174 | -0.273 | 0.439 |
| C5 | -1.652 | 0.954 | -0.265 |
| C6 | -0.222 | 0.500 | -0.456 |
| P7 | 0.268 | -0.240 | -2.035 |
| C8 | 1.797 | -1.105 | -1.498 |
| C9 | 1.031 | 1.226 | -2.839 |
| H10 | -1.219 | 0.505 | 3.815 |
| H11 | -2.163 | 1.303 | 2.440 |
| H12 | -0.322 | -2.361 | 2.063 |
| H13 | 1.016 | -1.250 | 1.835 |
| H14 | 0.214 | -1.351 | 3.411 |
| H15 | -1.510 | -1.216 | 0.021 |
| H16 | -1.807 | 1.848 | 0.318 |
| H17 | -2.332 | 0.820 | -1.094 |
| H18 | 0.525 | 1.084 | 0.073 |
| H19 | 2.326 | -1.486 | -2.371 |
| H20 | 2.464 | -0.445 | -0.941 |
| H21 | 1.530 | -1.953 | -0.868 |
| H22 | 0.253 | 1.948 | -3.085 |
| H23 | 1.768 | 1.703 | -2.193 |
| H24 | 1.515 | 0.920 | -3.766 |

C=CC[C@H](C=C)C[C@H](C=C)C(=O)OC

Bonds of each atom but hydrogen, with their lengths:
C1: C2 1.333, H15 1.082, H16 1.080
C2: C1 1.333, C3 1.496, H17 1.085
C3: C2 1.496, C4 1.536, H18 1.093, H19 1.094
C4: C3 1.536, C5 1.498, C7 1.532, H20 1.095
C5: C4 1.498, C6 1.332, H21 1.088
C6: C5 1.332, H22 1.080, H23 1.083
C7: C4 1.532, C8 1.531, H24 1.094, H25 1.091
C8: C7 1.531, C9 1.501, C11 1.515, H26 1.089
C9: C8 1.501, C10 1.332, H27 1.085
C10: C9 1.332, H28 1.082, H29 1.081
C11: C8 1.515, O12 1.206, O13 1.342
O12: C11 1.206
O13: C11 1.342, C14 1.432
C14: O13 1.432, H30 1.086, H31 1.087, H32 1.084

Angles: C1–C2–C3 125°, C2–C3–C4 113°, C3–C4–C5 110°, C3–C4–C7 111°, C5–C4–C7 111°, C4–C5–C6 125°, C4–C7–C8 113°, C7–C8–C9 111°, C7–C8–C11 109°, C9–C8–C11 108°, C8–C9–C10 124°, C8–C11–O12 125°, C8–C11–O13 112°, O12–C11–O13 123°, C11–O13–C14 114°

| atom | x (Å) | y (Å) | z (Å) |
| --- | --- | --- | --- |
| C1 | 4.033 | 0.844 | 0.298 |
| C2 | 3.176 | -0.132 | -0.002 |
| C3 | 2.333 | -0.173 | -1.237 |
| C4 | 0.833 | -0.313 | -0.935 |
| C5 | 0.066 | -0.493 | -2.209 |
| C6 | -0.741 | -1.518 | -2.479 |
| C7 | 0.321 | 0.901 | -0.154 |
| C8 | -1.116 | 0.740 | 0.350 |
| C9 | -1.567 | 1.974 | 1.076 |
| C10 | -2.596 | 2.726 | 0.690 |
| C11 | -1.174 | -0.429 | 1.312 |
| O12 | -0.447 | -0.567 | 2.264 |
| O13 | -2.144 | -1.299 | 0.990 |
| C14 | -2.267 | -2.405 | 1.892 |
| H15 | 4.168 | 1.692 | -0.361 |
| H16 | 4.620 | 0.818 | 1.204 |
| H17 | 3.061 | -0.962 | 0.687 |
| H18 | 2.502 | 0.729 | -1.831 |
| H19 | 2.633 | -1.025 | -1.854 |
| H20 | 0.695 | -1.208 | -0.319 |
| H21 | 0.192 | 0.292 | -2.951 |
| H22 | -1.268 | -1.589 | -3.419 |
| H23 | -0.899 | -2.310 | -1.757 |
| H24 | 0.365 | 1.788 | -0.793 |
| H25 | 0.972 | 1.084 | 0.702 |
| H26 | -1.790 | 0.534 | -0.480 |
| H27 | -0.990 | 2.243 | 1.954 |
| H28 | -3.184 | 2.468 | -0.181 |
| H29 | -2.874 | 3.618 | 1.234 |
| H30 | -2.500 | -2.051 | 2.892 |
| H31 | -1.339 | -2.970 | 1.923 |
| H32 | -3.075 | -3.011 | 1.499 |

C=C(CO/C=C/Cc1ccccc1)OC(C)=O

Bonds of each atom but hydrogen, with their lengths:
C1: C2 1.322, H18 1.078, H19 1.079
C2: C1 1.322, C3 1.500, O14 1.402
C3: C2 1.500, O4 1.408, H20 1.093, H21 1.091
O4: C3 1.408, C5 1.366
C5: O4 1.366, C6 1.333, H22 1.081
C6: C5 1.333, C7 1.499, H23 1.083
C7: C6 1.499, C8 1.511, H24 1.093, H25 1.092
C8: C7 1.511, C9 1.396, C13 1.393
C9: C8 1.396, C10 1.389, H26 1.083
C10: C9 1.389, C11 1.392, H27 1.081
C11: C10 1.392, C12 1.389, H28 1.081
C12: C11 1.389, C13 1.392, H29 1.081
C13: C8 1.393, C12 1.392, H30 1.082
O14: C2 1.402, C15 1.359
C15: O14 1.359, C16 1.497, O17 1.200
C16: C15 1.497, H31 1.089, H32 1.087, H33 1.084
O17: C15 1.200

Angles: C1–C2–C3 127°, C1–C2–O14 120°, C3–C2–O14 113°, C2–C3–O4 113°, C3–O4–C5 117°, O4–C5–C6 128°, C5–C6–C7 121°, C6–C7–C8 113°, C7–C8–C9 120°, C7–C8–C13 121°, C9–C8–C13 119°, C8–C9–C10 121°, C9–C10–C11 120°, C10–C11–C12 120°, C11–C12–C13 120°, C8–C13–C12 121°, C2–O14–C15 116°, O14–C15–C16 110°, O14–C15–O17 123°, C16–C15–O17 126°

| atom | x (Å) | y (Å) | z (Å) |
| --- | --- | --- | --- |
| C1 | 0.225 | -2.146 | 1.415 |
| C2 | -1.012 | -2.203 | 0.951 |
| C3 | -1.444 | -2.538 | -0.446 |
| O4 | -0.367 | -2.735 | -1.332 |
| C5 | 0.188 | -1.613 | -1.879 |
| C6 | -0.067 | -0.341 | -1.572 |
| C7 | 0.637 | 0.784 | -2.270 |
| C8 | 1.513 | 1.587 | -1.336 |
| C9 | 2.524 | 0.961 | -0.605 |
| C10 | 3.341 | 1.691 | 0.248 |
| C11 | 3.154 | 3.063 | 0.390 |
| C12 | 2.148 | 3.696 | -0.328 |
| C13 | 1.334 | 2.960 | -1.185 |
| O14 | -2.095 | -2.054 | 1.828 |
| C15 | -2.779 | -0.883 | 1.744 |
| C16 | -3.934 | -0.881 | 2.697 |
| O17 | -2.481 | 0.004 | 0.993 |
| H18 | 1.053 | -2.318 | 0.746 |
| H19 | 0.413 | -1.921 | 2.453 |
| H20 | -2.113 | -1.759 | -0.820 |
| H21 | -1.993 | -3.481 | -0.420 |
| H22 | 0.904 | -1.889 | -2.641 |
| H23 | -0.755 | -0.078 | -0.778 |
| H24 | 1.244 | 0.382 | -3.085 |
| H25 | -0.093 | 1.456 | -2.726 |
| H26 | 2.662 | -0.109 | -0.705 |
| H27 | 4.122 | 1.191 | 0.804 |
| H28 | 3.787 | 3.631 | 1.057 |
| H29 | 1.993 | 4.760 | -0.221 |
| H30 | 0.551 | 3.457 | -1.742 |
| H31 | -4.691 | -1.576 | 2.337 |
| H32 | -3.612 | -1.221 | 3.678 |
| H33 | -4.352 | 0.118 | 2.753 |

C[S@](=O)c1ccc([C@H]2CO2)cc1

Bonds of each atom but hydrogen, with their lengths:
C1: S2 1.801, H13 1.088, H14 1.088, H15 1.087
S2: C1 1.801, O3 1.481, C4 1.790
O3: S2 1.481
C4: S2 1.790, C5 1.392, C12 1.385
C5: C4 1.392, C6 1.388, H16 1.081
C6: C5 1.388, C7 1.395, H17 1.082
C7: C6 1.395, C8 1.484, C11 1.393
C8: C7 1.484, C9 1.467, O10 1.427, H18 1.084
C9: C8 1.467, O10 1.427, H19 1.083, H20 1.082
O10: C8 1.427, C9 1.427
C11: C7 1.393, C12 1.391, H21 1.083
C12: C4 1.385, C11 1.391, H22 1.082

Angles: C1–S2–O3 106°, C1–S2–C4 96°, O3–S2–C4 107°, S2–C4–C5 120°, S2–C4–C12 118°, C5–C4–C12 121°, C4–C5–C6 119°, C5–C6–C7 120°, C6–C7–C8 121°, C6–C7–C11 120°, C8–C7–C11 120°, C7–C8–C9 121°, C7–C8–O10 117°, C9–C8–O10 59°, C8–C9–O10 59°, C8–O10–C9 62°, C7–C11–C12 121°, C4–C12–C11 119°

| atom | x (Å) | y (Å) | z (Å) |
| --- | --- | --- | --- |
| C1 | -1.664 | -1.454 | 3.026 |
| S2 | -1.137 | -2.497 | 1.656 |
| O3 | -0.009 | -3.310 | 2.166 |
| C4 | -0.433 | -1.174 | 0.677 |
| C5 | -1.259 | -0.323 | -0.052 |
| C6 | -0.691 | 0.686 | -0.817 |
| C7 | 0.696 | 0.831 | -0.867 |
| C8 | 1.314 | 1.877 | -1.719 |
| C9 | 0.932 | 2.034 | -3.127 |
| O10 | 0.470 | 2.950 | -2.135 |
| C11 | 1.507 | -0.035 | -0.138 |
| C12 | 0.946 | -1.048 | 0.633 |
| H13 | -0.785 | -0.954 | 3.427 |
| H14 | -2.399 | -0.735 | 2.671 |
| H15 | -2.105 | -2.114 | 3.769 |
| H16 | -2.333 | -0.447 | -0.025 |
| H17 | -1.314 | 1.373 | -1.374 |
| H18 | 2.313 | 2.184 | -1.432 |
| H19 | 0.172 | 1.375 | -3.529 |
| H20 | 1.642 | 2.444 | -3.833 |
| H21 | 2.583 | 0.080 | -0.175 |
| H22 | 1.554 | -1.744 | 1.195 |

N#CC[C@H](F)N=O

Bonds of each atom but hydrogen, with their lengths:
N1: C2 1.155
C2: N1 1.155, C3 1.460
C3: C2 1.460, C4 1.519, H8 1.088, H9 1.090
C4: C3 1.519, F5 1.351, N6 1.498, H10 1.091
F5: C4 1.351
N6: C4 1.498, O7 1.199
O7: N6 1.199

Angles: N1–C2–C3 179°, C2–C3–C4 112°, C3–C4–F5 111°, C3–C4–N6 106°, F5–C4–N6 112°, C4–N6–O7 113°

| atom | x (Å) | y (Å) | z (Å) |
| --- | --- | --- | --- |
| N1 | -1.038 | -2.730 | 0.411 |
| C2 | -0.912 | -1.612 | 0.149 |
| C3 | -0.736 | -0.204 | -0.194 |
| C4 | 0.698 | 0.248 | 0.021 |
| F5 | 1.011 | 0.244 | 1.335 |
| N6 | 0.808 | 1.614 | -0.583 |
| O7 | 1.161 | 2.452 | 0.198 |
| H8 | -1.006 | -0.050 | -1.237 |
| H9 | -1.393 | 0.407 | 0.425 |
| H10 | 1.410 | -0.370 | -0.528 |

CC#C[C@H]1C(=O)NC(=O)[C@@H]1C1CCC1

Bonds of each atom but hydrogen, with their lengths:
C1: C2 1.460, H15 1.088, H16 1.088, H17 1.088
C2: C1 1.460, C3 1.205
C3: C2 1.205, C4 1.455
C4: C3 1.455, C5 1.534, C10 1.541, H18 1.093
C5: C4 1.534, O6 1.201, N7 1.383
O6: C5 1.201
N7: C5 1.383, C8 1.384, H19 1.006
C8: N7 1.384, O9 1.204, C10 1.520
O9: C8 1.204
C10: C4 1.541, C8 1.520, C11 1.517, H20 1.093
C11: C10 1.517, C12 1.545, C14 1.545, H21 1.090
C12: C11 1.545, C13 1.545, H22 1.091, H23 1.087
C13: C12 1.545, C14 1.547, H24 1.087, H25 1.088
C14: C11 1.545, C13 1.547, H26 1.092, H27 1.087

Angles: C1–C2–C3 179°, C2–C3–C4 178°, C3–C4–C5 113°, C3–C4–C10 115°, C5–C4–C10 105°, C4–C5–O6 128°, C4–C5–N7 107°, O6–C5–N7 125°, C5–N7–C8 115°, N7–C8–O9 125°, N7–C8–C10 108°, O9–C8–C10 127°, C4–C10–C8 104°, C4–C10–C11 116°, C8–C10–C11 111°, C10–C11–C12 120°, C10–C11–C14 120°, C12–C11–C14 88°, C11–C12–C13 88°, C12–C13–C14 88°, C11–C14–C13 88°

| atom | x (Å) | y (Å) | z (Å) |
| --- | --- | --- | --- |
| C1 | -0.980 | 2.137 | 3.669 |
| C2 | -0.954 | 1.570 | 2.324 |
| C3 | -0.949 | 1.103 | 1.213 |
| C4 | -0.907 | 0.554 | -0.134 |
| C5 | -1.782 | 1.340 | -1.118 |
| O6 | -2.912 | 1.715 | -0.959 |
| N7 | -1.035 | 1.509 | -2.270 |
| C8 | 0.266 | 1.044 | -2.193 |
| O9 | 1.060 | 1.061 | -3.098 |
| C10 | 0.492 | 0.533 | -0.779 |
| C11 | 1.210 | -0.803 | -0.789 |
| C12 | 1.356 | -1.600 | 0.526 |
| C13 | 1.201 | -2.892 | -0.306 |
| C14 | 0.542 | -2.045 | -1.420 |
| H15 | -0.242 | 2.930 | 3.767 |
| H16 | -1.961 | 2.554 | 3.886 |
| H17 | -0.762 | 1.372 | 4.412 |
| H18 | -1.327 | -0.455 | -0.124 |
| H19 | -1.410 | 1.943 | -3.097 |
| H20 | 1.120 | 1.274 | -0.278 |
| H21 | 2.187 | -0.658 | -1.249 |
| H22 | 0.496 | -1.445 | 1.179 |
| H23 | 2.267 | -1.461 | 1.103 |
| H24 | 0.618 | -3.703 | 0.122 |
| H25 | 2.167 | -3.277 | -0.626 |
| H26 | -0.544 | -2.031 | -1.306 |
| H27 | 0.784 | -2.269 | -2.456 |

COCCC(=N)OCCl

Bonds of each atom but hydrogen, with their lengths:
C1: O2 1.410, H10 1.093, H11 1.094, H12 1.085
O2: C1 1.410, C3 1.408
C3: O2 1.408, C4 1.519, H13 1.097, H14 1.095
C4: C3 1.519, C5 1.498, H15 1.088, H16 1.090
C5: C4 1.498, N6 1.264, O7 1.364
N6: C5 1.264, H17 1.013
O7: C5 1.364, C8 1.397
C8: O7 1.397, Cl9 1.785, H18 1.083, H19 1.082
Cl9: C8 1.785

Angles: C1–O2–C3 111°, O2–C3–C4 107°, C3–C4–C5 111°, C4–C5–N6 129°, C4–C5–O7 110°, N6–C5–O7 121°, C5–O7–C8 116°, O7–C8–Cl9 111°

| atom | x (Å) | y (Å) | z (Å) |
| --- | --- | --- | --- |
| C1 | 0.699 | -0.425 | 3.254 |
| O2 | 0.004 | 0.411 | 2.356 |
| C3 | 0.253 | 0.048 | 1.019 |
| C4 | -0.547 | 0.990 | 0.135 |
| C5 | -0.348 | 0.673 | -1.315 |
| N6 | 0.275 | 1.327 | -2.199 |
| O7 | -0.944 | -0.515 | -1.620 |
| C8 | -0.728 | -1.007 | -2.909 |
| Cl9 | 0.824 | -1.882 | -3.012 |
| H10 | 0.393 | -1.468 | 3.138 |
| H11 | 1.780 | -0.357 | 3.099 |
| H12 | 0.459 | -0.091 | 4.258 |
| H13 | 1.323 | 0.133 | 0.793 |
| H14 | -0.048 | -0.989 | 0.838 |
| H15 | -0.241 | 2.016 | 0.328 |
| H16 | -1.603 | 0.890 | 0.385 |
| H17 | 0.648 | 2.182 | -1.804 |
| H18 | -0.688 | -0.207 | -3.638 |
| H19 | -1.512 | -1.727 | -3.104 |